Reaction thermochemistry, calculated (gas phase, 298.15 K, ±2 kJ/mol):

reaction	type	reaction enthalpy (kJ/mol)	Gibbs energy of reaction (kJ/mol)
CCN=NC + C = CC + CN=NC	exchange of groups with methane	17.1	16.3
COC=C[N+](=O)[O-] + ClCl = O=[N+]([O-])C=COCCl + Cl	chlorination of a saturated carbon	-115.3	-113.1
O=C1NC(=O)C([SiH3])N1 + ClCl = O=C1NC(=O)C([SiH3])(Cl)N1 + Cl	chlorination of a saturated carbon	-114.6	-112.0